## Enthalpies of isomers of C10H17N3O2S (computed, gas phase, 298.15 K, ±0.7 kcal/mol)

{"isomer": "CNc1c(S(C)(=O)=O)nnc(C(C)C)c1C", "relative_enthalpy_kcal_per_mol": 13.4}
{"isomer": "CNc1nnccc1C(C)(C)CS(C)(=O)=O", "relative_enthalpy_kcal_per_mol": 12.7}
{"isomer": "CN(C)CNS(=O)(=O)c1cccc(CN)c1", "relative_enthalpy_kcal_per_mol": 2.7}
{"isomer": "CN(C)c1cccc(S(=O)(=O)NCCN)c1", "relative_enthalpy_kcal_per_mol": 0.0}